Conformers, calculated (gas phase, atoms numbered as in the SMILES, hydrogens last, ±0.4 kJ/mol):

**Cc1c(Cl)nnn1/C=N\[C@@H]1CCS[C@@]1(F)S(N)(=O)=O**

| conformer | shape | energy above the lowest (kJ/mol) |
| --- | --- | --- |
| 1 | N6-N7-C8-N9 6°; C8-N9-C10-C11 -140°; S13-C14-S16-N17 60°; C14-S16-N17-H29 -66°; hydrogen bond N17-H···N6 2.17 Å | 0.0 |
| 2 | N6-N7-C8-N9 7°; C8-N9-C10-C11 -158°; S13-C14-S16-N17 -164°; C14-S16-N17-H29 -59°; hydrogen bond N17-H···N6 2.27 Å | 1.0 |
| 3 | N6-N7-C8-N9 13°; C8-N9-C10-C11 -88°; S13-C14-S16-N17 -160°; C14-S16-N17-H29 -53° | 2.3 |
| 4 | N6-N7-C8-N9 57°; C8-N9-C10-C11 -155°; S13-C14-S16-N17 -51°; C14-S16-N17-H29 -68° | 11.6 |

**Cc1c(Cl)nnn1/C=N\[C@@H]1CCS[C@]1(F)S(N)(=O)=O**

| conformer | shape | energy above the lowest (kJ/mol) |
| --- | --- | --- |
| 1 | N6-N7-C8-N9 -2°; C8-N9-C10-C11 -147°; S13-C14-S16-N17 159°; C14-S16-N17-H29 66°; hydrogen bond N17-H···N6 2.16 Å | 0.0 |
| 2 | N6-N7-C8-N9 51°; C8-N9-C10-C11 -115°; S13-C14-S16-N17 -48°; C14-S16-N17-H29 -51°; hydrogen bond N17-H···N9 2.21 Å | 0.6 |
| 3 | N6-N7-C8-N9 -6°; C8-N9-C10-C11 -76°; S13-C14-S16-N17 168°; C14-S16-N17-H29 -72°; hydrogen bond N17-H···N9 2.20 Å | 1.8 |
| 4 | N6-N7-C8-N9 122°; C8-N9-C10-C11 -86°; S13-C14-S16-N17 -50°; C14-S16-N17-H29 -54°; hydrogen bond N17-H···N9 2.23 Å | 10.2 |

**Cc1c(Cn2ncnn2)ccc(NC[C@@H]2CCCO2)c1C(F)(F)F**

| conformer | shape | energy above the lowest (kJ/mol) |
| --- | --- | --- |
| 1 | C2-C3-C4-N5 68°; C3-C4-N5-N6 58°; C11-C12-N13-C14 13°; C12-N13-C14-C15 -178°; N13-C14-C15-C16 67° | 0.0 |
| 2 | C2-C3-C4-N5 97°; C3-C4-N5-N6 -79°; C11-C12-N13-C14 -11°; C12-N13-C14-C15 178°; N13-C14-C15-C16 174° | 1.4 |
| 3 | C2-C3-C4-N5 -91°; C3-C4-N5-N6 77°; C11-C12-N13-C14 14°; C12-N13-C14-C15 -178°; N13-C14-C15-C16 67° | 2.4 |
| 4 | C2-C3-C4-N5 66°; C3-C4-N5-N6 55°; C11-C12-N13-C14 -19°; C12-N13-C14-C15 99°; N13-C14-C15-C16 52° | 4.4 |
| 5 | C2-C3-C4-N5 87°; C3-C4-N5-N6 -80°; C11-C12-N13-C14 -14°; C12-N13-C14-C15 94°; N13-C14-C15-C16 41° | 6.0 |

**Cc1c(F)c(C(=O)O)nc(CS(C)(=O)=O)c1S**

| conformer | shape | energy above the lowest (kJ/mol) |
| --- | --- | --- |
| 1 | C3-C5-C6-O7 3°; C5-C6-O8-H21 0°; N9-C10-C11-S12 93°; C10-C11-S12-C13 -61°; C10-C16-S17-H27 44°; hydrogen bond O8-H···N9 1.96 Å | 0.0 |
| 2 | C3-C5-C6-O7 22°; C5-C6-O8-H21 -179°; N9-C10-C11-S12 -92°; C10-C11-S12-C13 59°; C10-C16-S17-H27 -42° | 6.6 |
| 3 | C3-C5-C6-O7 14°; C5-C6-O8-H21 -179°; N9-C10-C11-S12 92°; C10-C11-S12-C13 -60°; C10-C16-S17-H27 42° | 7.4 |
| 4 | C3-C5-C6-O7 149°; C5-C6-O8-H21 180°; N9-C10-C11-S12 91°; C10-C11-S12-C13 -62°; C10-C16-S17-H27 43° | 7.4 |

**Cc1c(F)c([C@@H](C)C2CCCC2)cc(C(F)F)c1C(N)=O**

| conformer | shape | energy above the lowest (kJ/mol) |
| --- | --- | --- |
| 1 | C3-C5-C6-C7 127°; C5-C6-C8-C9 176°; C13-C14-C15-F16 25°; C14-C18-C19-N20 -59°; C18-C19-N20-H40 3° | 0.0 |
| 2 | C3-C5-C6-C7 131°; C5-C6-C8-C9 59°; C13-C14-C15-F16 1°; C14-C18-C19-N20 119°; C18-C19-N20-H40 -16° | 0.8 |
| 3 | C3-C5-C6-C7 129°; C5-C6-C8-C9 58°; C13-C14-C15-F16 -117°; C14-C18-C19-N20 -117°; C18-C19-N20-H40 171° | 0.8 |
| 4 | C3-C5-C6-C7 143°; C5-C6-C8-C9 -63°; C13-C14-C15-F16 118°; C14-C18-C19-N20 119°; C18-C19-N20-H40 -16° | 4.1 |
| 5 | C3-C5-C6-C7 140°; C5-C6-C8-C9 59°; C13-C14-C15-F16 -1°; C14-C18-C19-N20 -119°; C18-C19-N20-H40 17° | 4.2 |

**Cc1c(F)cc(CCO)c2c1[C@@H](N(C)C)CCC2**

| conformer | shape | energy above the lowest (kJ/mol) |
| --- | --- | --- |
| 1 | C5-C6-C7-C8 95°; C6-C7-C8-O9 -63°; C7-C8-O9-H27 58°; C11-C12-N13-C14 -61° | 0.0 |
| 2 | C5-C6-C7-C8 87°; C6-C7-C8-O9 178°; C7-C8-O9-H27 178°; C11-C12-N13-C14 62° | 2.1 |
| 3 | C5-C6-C7-C8 -82°; C6-C7-C8-O9 -67°; C7-C8-O9-H27 172°; C11-C12-N13-C14 68° | 4.2 |
| 4 | C5-C6-C7-C8 19°; C6-C7-C8-O9 64°; C7-C8-O9-H27 -55°; C11-C12-N13-C14 67° | 4.6 |
| 5 | C5-C6-C7-C8 6°; C6-C7-C8-O9 178°; C7-C8-O9-H27 179°; C11-C12-N13-C14 68° | 7.3 |